Conformers of C[Si](C)(C)[C@@](N)(C#N)CC(N)=O (calculated, gas phase, atoms numbered as in the SMILES, hydrogens last, machine-learned potential, ±0.4 kJ/mol):

| conformer | shape | relative energy (kJ/mol) |
| --- | --- | --- |
| 1 | C1-Si2-C5-N6 54°; Si2-C5-N6-H22 163°; Si2-C5-C9-C10 55°; C5-C9-C10-N11 62°; C9-C10-N11-H26 -172°; hydrogen bond N11-H···N6 2.14 Å | 0.0 |
| 2 | C1-Si2-C5-N6 -173°; Si2-C5-N6-H22 72°; Si2-C5-C9-C10 -175°; C5-C9-C10-N11 113°; C9-C10-N11-H26 -15°; hydrogen bond N6-H···O12 2.15 Å | 0.2 |
| 3 | C1-Si2-C5-N6 71°; Si2-C5-N6-H22 180°; Si2-C5-C9-C10 -56°; C5-C9-C10-N11 -78°; C9-C10-N11-H26 15° | 1.1 |
| 4 | C1-Si2-C5-N6 54°; Si2-C5-N6-H22 177°; Si2-C5-C9-C10 169°; C5-C9-C10-N11 77°; C9-C10-N11-H26 -173° | 4.4 |
| 5 | C1-Si2-C5-N6 71°; Si2-C5-N6-H22 -57°; Si2-C5-C9-C10 -52°; C5-C9-C10-N11 -79°; C9-C10-N11-H26 172° | 9.5 |